Bonds broken and formed (calculated, gas phase, 298.15 K, bond dissociation enthalpies in kcal/mol, ±0.6 kcal/mol)

C=Cc1cccc(NC(C)=O)n1 + OO → CC(=O)NO + C=Cc1cccc(O)n1; broken N-C in C=Cc1cccc(NC(C)=O)n1 110.4, O-O in OO 50.1; formed N-O in CC(=O)NO 70.3, C-O in C=Cc1cccc(O)n1 114.7; ΔH 160.5 - 185.0 = -24.5 kcal/mol

O=C(CB(O)O)CC(O)c1ccncc1 + OO → OCC(O)c1ccncc1 + O=C(O)CB(O)O; broken C-C in O=C(CB(O)O)CC(O)c1ccncc1 87.5, O-O in OO 50.1; formed C-O in OCC(O)c1ccncc1 97.0, C-O in O=C(O)CB(O)O 110.8; ΔH 137.6 - 207.8 = -70.2 kcal/mol